Computed electron affinities of radicals (gas phase, 298.15 K, ±1.9 kJ/mol):

| radical | anion | electron affinity (kJ/mol) |
| --- | --- | --- |
| [CH2]S(=O)CCOC=O | [CH2-]S(=O)CCOC=O | 193.9 |
| CS(=O)[CH]COC=O | CS(=O)[CH-]COC=O | 217.1 |
| O=C[CH]COC=O | O=C[CH-]COC=O | 243.5 |
| [O]B(O)CCOC=O | O=COCCB([O-])O | 304.3 |